Relaxed molecules, calculated positions (Å). Atoms in the order of the SMILES, hydrogens last

atom,x (Å),y (Å),z (Å)
C1,1.988,0.811,2.614
O2,1.498,-0.258,1.838
C3,1.744,-0.057,0.458
C4,1.290,-1.304,-0.270
O5,2.048,-2.421,0.163
C6,-0.208,-1.575,-0.103
C7,-1.063,-0.464,-0.646
C8,-1.315,-0.368,-2.015
C9,-2.067,0.682,-2.529
C10,-2.581,1.654,-1.676
C11,-2.337,1.568,-0.310
C12,-1.583,0.516,0.199
H13,1.505,1.752,2.334
H14,3.069,0.922,2.492
H15,1.765,0.588,3.654
H16,1.204,0.825,0.099
H17,2.816,0.090,0.289
H18,1.515,-1.177,-1.331
H19,2.032,-2.401,1.124
H20,-0.412,-1.720,0.958
H21,-0.426,-2.511,-0.616
H22,-0.925,-1.127,-2.681
H23,-2.258,0.739,-3.592
H24,-3.170,2.469,-2.074
H25,-2.737,2.317,0.359
H26,-1.391,0.451,1.262

Bonds of each atom but hydrogen, with their lengths:
C1: O2 1.409, H13 1.094, H14 1.094, H15 1.087
O2: C1 1.409, C3 1.416
C3: O2 1.416, C4 1.514, H16 1.095, H17 1.095
C4: C3 1.514, O5 1.418, C6 1.531, H18 1.092
O5: C4 1.418, H19 0.961
C6: C4 1.531, C7 1.503, H20 1.090, H21 1.089
C7: C6 1.503, C8 1.395, C12 1.395
C8: C7 1.395, C9 1.390, H22 1.082
C9: C8 1.390, C10 1.392, H23 1.082
C10: C9 1.392, C11 1.390, H24 1.081
C11: C10 1.390, C12 1.391, H25 1.081
C12: C7 1.395, C11 1.391, H26 1.082

Aromatic bonds: C7:C8, C7:C12, C8:C9, C9:C10, C10:C11, C11:C12

SMILES: COC[C@@H](O)Cc1ccccc1

---

atom,x (Å),y (Å),z (Å)
F1,1.110,1.999,1.729
C2,0.894,1.344,0.558
F3,-0.113,2.005,-0.080
C4,0.519,-0.073,0.845
C5,-0.915,-0.486,0.980
C6,-0.103,-0.971,-0.186
C7,-0.419,-0.485,-1.560
F8,-1.186,-1.411,-2.195
F9,0.728,-0.362,-2.288
H10,1.790,1.445,-0.053
H11,1.237,-0.551,1.497
H12,-1.658,0.269,0.774
H13,-1.172,-1.191,1.753
H14,0.230,-1.999,-0.181
H15,-0.940,0.467,-1.594

Bonds of each atom but hydrogen, with their lengths:
F1: C2 1.359
C2: F1 1.359, F3 1.363, C4 1.494, H10 1.089
F3: C2 1.363
C4: C2 1.494, C5 1.498, C6 1.502, H11 1.081
C5: C4 1.498, C6 1.501, H12 1.079, H13 1.077
C6: C4 1.502, C5 1.501, C7 1.491, H14 1.081
C7: C6 1.491, F8 1.360, F9 1.364, H15 1.086
F8: C7 1.360
F9: C7 1.364

SMILES: FC(F)[C@H]1C[C@H]1C(F)F